## Reaction thermochemistry, computed (isolated molecules, 298.15 K, from a machine-learned potential, ±0.03 eV)

reaction: type | reaction enthalpy (eV)
Nc1nnc(CCl)c(N)n1 + Cl → Cc1nnc(N)nc1N + ClCl: reverse of the chlorination of a saturated carbon | 1.213